**Computed reaction enthalpies from bond strengths (gas phase, 298.15 K, bond dissociation enthalpies in kJ/mol, from a machine-learned potential, ±1.9 kJ/mol)**

C=CNC(C=C)CN + [H][H] → C=CCNC=C + CN; broken C-C in C=CNC(C=C)CN 261.4, H-H in [H][H] 435.4; formed C-H in C=CCNC=C 325.2, C-H in CN 387.8; ΔH 696.8 - 713.0 = -16.2 kJ/mol